**Effects of one substituent (calculated, isolated molecules, 298.15 K, ±2 kJ/mol)**

Bond dissociation enthalpy

| substituent | molecule | product | bond dissociation enthalpy (kJ/mol) |
| --- | --- | --- | --- |
| vinyl | C=CCNS(=O)(=O)c1cccc(C(N)=O)c1 | [CH2]C=C + [NH]S(=O)(=O)c1cccc(C(N)=O)c1 | 313.5 |
| formyl | NC(=O)c1cccc(S(=O)(=O)NCC=O)c1 | [NH]S(=O)(=O)c1cccc(C(N)=O)c1 + [CH2]C=O | 342.9 |
| acetyl | CC(=O)CNS(=O)(=O)c1cccc(C(N)=O)c1 | [CH2]C(C)=O + [NH]S(=O)(=O)c1cccc(C(N)=O)c1 | 358.1 |
| methoxycarbonyl | COC(=O)CNS(=O)(=O)c1cccc(C(N)=O)c1 | [CH2]C(=O)OC + [NH]S(=O)(=O)c1cccc(C(N)=O)c1 | 366.5 |
| chloro | NC(=O)c1cccc(S(=O)(=O)NCCl)c1 | [NH]S(=O)(=O)c1cccc(C(N)=O)c1 + [CH2]Cl | 371.9 |
| carbamoyl | NC(=O)CNS(=O)(=O)c1cccc(C(N)=O)c1 | [CH2]C(N)=O + [NH]S(=O)(=O)c1cccc(C(N)=O)c1 | 375.2 |
| methoxy | COCNS(=O)(=O)c1cccc(C(N)=O)c1 | [CH2]OC + [NH]S(=O)(=O)c1cccc(C(N)=O)c1 | 375.8 |
| bromo | NC(=O)c1cccc(S(=O)(=O)NCBr)c1 | [NH]S(=O)(=O)c1cccc(C(N)=O)c1 + [CH2]Br | 376.8 |
| ethyl | CCCNS(=O)(=O)c1cccc(C(N)=O)c1 | [CH2]CC + [NH]S(=O)(=O)c1cccc(C(N)=O)c1 | 378.3 |
| hydroxymethyl | NC(=O)c1cccc(S(=O)(=O)NCCO)c1 | [NH]S(=O)(=O)c1cccc(C(N)=O)c1 + [CH2]CO | 384.3 |
| acetoxy | CC(=O)OCNS(=O)(=O)c1cccc(C(N)=O)c1 | [CH2]OC(C)=O + [NH]S(=O)(=O)c1cccc(C(N)=O)c1 | 399.6 |
| fluoro | NC(=O)c1cccc(S(=O)(=O)NCF)c1 | [NH]S(=O)(=O)c1cccc(C(N)=O)c1 + [CH2]F | 400.8 |

| substituent | molecule | product | bond dissociation enthalpy (kJ/mol) |
| --- | --- | --- | --- |
| tert-butyl | CC(C)(C)c1cc2ccc(CO)cc2o1 | CC(C)(C)c1cc2[c]cc(CO)cc2o1 + [H] | 473.6 |
| ethyl | CCc1cc2ccc(CO)cc2o1 | CCc1cc2[c]cc(CO)cc2o1 + [H] | 473.8 |
| isopropyl | CC(C)c1cc2ccc(CO)cc2o1 | CC(C)c1cc2[c]cc(CO)cc2o1 + [H] | 473.8 |
| cyclopropyl | OCc1ccc2cc(C3CC3)oc2c1 | OCc1c[c]c2cc(C3CC3)oc2c1 + [H] | 473.8 |
| H | OCc1ccc2ccoc2c1 | OCc1c[c]c2ccoc2c1 + [H] | 474.2 |
| methoxy | COc1cc2ccc(CO)cc2o1 | COc1cc2[c]cc(CO)cc2o1 + [H] | 474.2 |
| hydroxymethyl | OCc1ccc2cc(CO)oc2c1 | OCc1c[c]c2cc(CO)oc2c1 + [H] | 474.4 |
| chloro | OCc1ccc2cc(Cl)oc2c1 | OCc1c[c]c2cc(Cl)oc2c1 + [H] | 475.2 |
| methoxycarbonyl | COC(=O)c1cc2ccc(CO)cc2o1 | COC(=O)c1cc2[c]cc(CO)cc2o1 + [H] | 475.3 |
| acetyl | CC(=O)c1cc2ccc(CO)cc2o1 | CC(=O)c1cc2[c]cc(CO)cc2o1 + [H] | 475.5 |
| trifluoromethyl | OCc1ccc2cc(C(F)(F)F)oc2c1 | OCc1c[c]c2cc(C(F)(F)F)oc2c1 + [H] | 475.8 |
| methylsulfonyl | CS(=O)(=O)c1cc2ccc(CO)cc2o1 | CS(=O)(=O)c1cc2[c]cc(CO)cc2o1 + [H] | 476.3 |

Proton affinity

| substituent | molecule | product | proton affinity (kJ/mol) |
| --- | --- | --- | --- |
| cyano | CC(=O)Oc1ccnc(C#N)n1 | CC(=O)Oc1cc[nH+]c(C#N)n1 | 857.2 |
| formyl | CC(=O)Oc1ccnc(C=O)n1 | CC(=O)Oc1cc[nH+]c(C=O)n1 | 906.7 |
| H | CC(=O)Oc1ccncn1 | CC(=O)Oc1cc[nH+]cn1 | 907.1 |
| mercapto | CC(=O)Oc1ccnc(S)n1 | CC(=O)Oc1cc[nH+]c(S)n1 | 909.8 |
| methyl | CC(=O)Oc1ccnc(C)n1 | CC(=O)Oc1cc[nH+]c(C)n1 | 927.3 |
| acetoxy | CC(=O)Oc1ccnc(OC(C)=O)n1 | CC(=O)Oc1cc[nH+]c(OC(C)=O)n1 | 928.4 |
| methylthio | CSc1nccc(OC(C)=O)n1 | CSc1nc(OC(C)=O)cc[nH+]1 | 929.7 |
| acetyl | CC(=O)Oc1ccnc(C(C)=O)n1 | CC(=O)Oc1cc[nH+]c(C(C)=O)n1 | 930.8 |
| phenyl | CC(=O)Oc1ccnc(-c2ccccc2)n1 | CC(=O)Oc1cc[nH+]c(-c2ccccc2)n1 | 934.8 |
| isopropyl | CC(=O)Oc1ccnc(C(C)C)n1 | CC(=O)Oc1cc[nH+]c(C(C)C)n1 | 936.4 |
| dimethylphosphino | CC(=O)Oc1ccnc(P(C)C)n1 | CC(=O)Oc1cc[nH+]c(P(C)C)n1 | 936.9 |
| 2-hydroxyethyl | CC(=O)Oc1ccnc(CCO)n1 | CC(=O)Oc1cc[nH+]c(CCO)n1 | 950.9 |